Conformers (calculated, isolated molecules, atoms numbered as in the SMILES, hydrogens last, ±0.004 eV):

COc1cccc(CBr)c1:

| conformer | shape | relative energy (eV) |
| --- | --- | --- |
| 1 | C1-O2-C3-C4 -179°; C6-C7-C8-Br9 103° | 0.000 |
| 2 | C1-O2-C3-C4 180°; C6-C7-C8-Br9 -94° | 0.001 |
| 3 | C1-O2-C3-C4 2°; C6-C7-C8-Br9 -88° | 0.008 |

N=C(CB(O)O)OCC(F)F:

| conformer | shape | relative energy (eV) |
| --- | --- | --- |
| 1 | N1-C2-C3-B4 116°; C2-C3-B4-O5 28°; C3-B4-O5-H15 0°; C3-B4-O6-H16 -178°; N1-C2-O7-C8 1° | 0.000 |
| 2 | N1-C2-C3-B4 120°; C2-C3-B4-O5 34°; C3-B4-O5-H15 0°; C3-B4-O6-H16 -177°; N1-C2-O7-C8 -3° | 0.052 |
| 3 | N1-C2-C3-B4 84°; C2-C3-B4-O5 -23°; C3-B4-O5-H15 2°; C3-B4-O6-H16 -3°; N1-C2-O7-C8 2° | 0.228 |
| 4 | N1-C2-C3-B4 118°; C2-C3-B4-O5 -148°; C3-B4-O5-H15 3°; C3-B4-O6-H16 -2°; N1-C2-O7-C8 -4° | 0.235 |
| 5 | N1-C2-C3-B4 104°; C2-C3-B4-O5 -13°; C3-B4-O5-H15 -179°; C3-B4-O6-H16 178°; N1-C2-O7-C8 -5° | 0.261 |

C[C@H](CS(=O)(=O)[C@H]1CC[C@H](Cl)[C@H]1B(O)O)c1ccc(P(C)C)[nH]1:

| conformer | shape | relative energy (eV) |
| --- | --- | --- |
| 1 | C1-C2-C3-S4 179°; C2-C3-S4-O5 -30°; C3-S4-C7-C8 68°; C10-C12-B13-O14 31°; C12-B13-O14-H37 12°; hydrogen bond N23-H···O5 2.12 Å | 0.000 |
| 2 | C1-C2-C3-S4 65°; C2-C3-S4-O5 -80°; C3-S4-C7-C8 69°; C10-C12-B13-O14 2°; C12-B13-O14-H37 -177°; hydrogen bond O15-H···O6 1.98 Å | 0.090 |
| 3 | C1-C2-C3-S4 69°; C2-C3-S4-O5 28°; C3-S4-C7-C8 175°; C10-C12-B13-O14 24°; C12-B13-O14-H37 179° | 0.292 |
| 4 | C1-C2-C3-S4 68°; C2-C3-S4-O5 159°; C3-S4-C7-C8 178°; C10-C12-B13-O14 -144°; C12-B13-O14-H37 -176° | 0.293 |
| 5 | C1-C2-C3-S4 82°; C2-C3-S4-O5 170°; C3-S4-C7-C8 -178°; C10-C12-B13-O14 -141°; C12-B13-O14-H37 -175° | 0.345 |

C[C@H](CS(=O)(=O)[C@H]1CC[C@@H](Cl)[C@H]1B(O)O)c1ccc(P(C)C)[nH]1:

| conformer | shape | relative energy (eV) |
| --- | --- | --- |
| 1 | C1-C2-C3-S4 151°; C2-C3-S4-O5 42°; C3-S4-C7-C8 176°; C10-C12-B13-O14 -132°; C12-B13-O14-H37 -10°; hydrogen bond N23-H···O5 2.11 Å | 0.000 |
| 2 | C1-C2-C3-S4 145°; C2-C3-S4-O5 52°; C3-S4-C7-C8 -177°; C10-C12-B13-O14 -138°; C12-B13-O14-H37 -177°; hydrogen bond N23-H···O5 1.93 Å | 0.041 |
| 3 | C1-C2-C3-S4 -41°; C2-C3-S4-O5 -52°; C3-S4-C7-C8 -179°; C10-C12-B13-O14 -138°; C12-B13-O14-H37 -177°; hydrogen bond N23-H···O5 1.98 Å | 0.126 |
| 4 | C1-C2-C3-S4 67°; C2-C3-S4-O5 158°; C3-S4-C7-C8 -179°; C10-C12-B13-O14 39°; C12-B13-O14-H37 176° | 0.239 |